# Computed conformers of OCc1cnc(C(F)(F)F)cn1 (isolated molecules, atoms numbered as in the SMILES, hydrogens last, machine-learned potential, ±0.1 kcal/mol)

conformer: shape | relative energy (kcal/mol)
- 1: H13-O1-C2-C3 12°; O1-C2-C3-C4 171°; N5-C6-C7-F8 59°; hydrogen bond O1-H···N12 2.04 Å | 0.00
- 2: H13-O1-C2-C3 178°; O1-C2-C3-C4 2°; N5-C6-C7-F8 59° | 0.94